**Bonds broken and formed, computed (isolated molecules, 298.15 K, bond dissociation enthalpies in kcal/mol, ±0.5 kcal/mol)**

C=CCCC(CN)C(=O)O + ammonia, N → NCN + C=CCCCC(=O)O
Broken: C-C in C=CCCC(CN)C(=O)O 76.5, N-H in ammonia, N 107.2
Formed: C-N in NCN 81.9, C-H in C=CCCCC(=O)O 94.4
ΔH = 183.7 - 176.3 = 7.4 kcal/mol

C#CCC(C=C)OC(C)=O + water, O → methanol, CO + C#CCC(C=C)OC=O
Broken: C-C in C#CCC(C=C)OC(C)=O 94.3, O-H in water, O 118.6
Formed: C-O in methanol, CO 91.8, C-H in C#CCC(C=C)OC=O 98.8
ΔH = 212.9 - 190.6 = 22.3 kcal/mol